Computed conformers of N#C[C@H](O)CCC(=O)O (isolated molecules, atoms numbered as in the SMILES, hydrogens last, ±0.004 eV)

conformer: shape, ΔE (eV)
- 1: C2-C3-O4-H11 -80°; C2-C3-C5-C6 42°; C3-C5-C6-C7 67°; C5-C6-C7-O8 -18°; C6-C7-O9-H16 177°; hydrogen bond O4-H···O8 1.82 Å, 0.000
- 2: C2-C3-O4-H11 -85°; C2-C3-C5-C6 176°; C3-C5-C6-C7 -82°; C5-C6-C7-O8 -2°; C6-C7-O9-H16 180°; hydrogen bond O4-H···O8 2.09 Å, 0.048
- 3: C2-C3-O4-H11 67°; C2-C3-C5-C6 -56°; C3-C5-C6-C7 -67°; C5-C6-C7-O8 2°; C6-C7-O9-H16 -180°, 0.073
- 4: C2-C3-O4-H11 -54°; C2-C3-C5-C6 -178°; C3-C5-C6-C7 70°; C5-C6-C7-O8 2°; C6-C7-O9-H16 -180°, 0.087
- 5: C2-C3-O4-H11 156°; C2-C3-C5-C6 168°; C3-C5-C6-C7 51°; C5-C6-C7-O8 -72°; C6-C7-O9-H16 -179°; hydrogen bond O4-H···O8 2.10 Å, 0.096